**Bond dissociation enthalpies (calculated, gas phase, 298.15 K, from a machine-learned potential, ±2 kJ/mol)**

N#CC(COC(F)(F)F)[N+](=O)[O-]:

{"bond": "C-C", "radicals_formed": "[C]#N + O=[N+]([O-])[CH]COC(F)(F)F", "bond_dissociation_enthalpy_kj_per_mol": 460.2}
{"bond": "C-C", "radicals_formed": "N#C[CH][N+](=O)[O-] + [CH2]OC(F)(F)F", "bond_dissociation_enthalpy_kj_per_mol": 339.2}
{"bond": "C-O", "radicals_formed": "[CH2]C(C#N)[N+](=O)[O-] + [O]C(F)(F)F", "bond_dissociation_enthalpy_kj_per_mol": 400.9}
{"bond": "C-O", "radicals_formed": "N#CC(C[O])[N+](=O)[O-] + F[C](F)F", "bond_dissociation_enthalpy_kj_per_mol": 431.5}
{"bond": "C-F", "radicals_formed": "N#CC(CO[C](F)F)[N+](=O)[O-] + [F]", "bond_dissociation_enthalpy_kj_per_mol": 536.3}
{"bond": "C-H", "radicals_formed": "N#C[C](COC(F)(F)F)[N+](=O)[O-] + [H]", "bond_dissociation_enthalpy_kj_per_mol": 390.9}
{"bond": "C-H", "radicals_formed": "N#CC([CH]OC(F)(F)F)[N+](=O)[O-] + [H]", "bond_dissociation_enthalpy_kj_per_mol": 414.0}
{"bond": "C-N", "radicals_formed": "N#C[CH]COC(F)(F)F + O=[N+][O-]", "bond_dissociation_enthalpy_kj_per_mol": 186.3}

N#CC(COC(F)(F)F)c1cccs1:

{"bond": "C-C", "radicals_formed": "[C]#N + FC(F)(F)OC[CH]c1cccs1", "bond_dissociation_enthalpy_kj_per_mol": 427.9}
{"bond": "C-C", "radicals_formed": "N#C[CH]c1cccs1 + [CH2]OC(F)(F)F", "bond_dissociation_enthalpy_kj_per_mol": 282.2}
{"bond": "C-O", "radicals_formed": "[CH2]C(C#N)c1cccs1 + [O]C(F)(F)F", "bond_dissociation_enthalpy_kj_per_mol": 412.5}
{"bond": "C-O", "radicals_formed": "N#CC(C[O])c1cccs1 + F[C](F)F", "bond_dissociation_enthalpy_kj_per_mol": 433.9}
{"bond": "C-F", "radicals_formed": "N#CC(CO[C](F)F)c1cccs1 + [F]", "bond_dissociation_enthalpy_kj_per_mol": 536.1}
{"bond": "C-C", "radicals_formed": "N#C[CH]COC(F)(F)F + [c]1cccs1", "bond_dissociation_enthalpy_kj_per_mol": 416.0}
{"bond": "C-H", "radicals_formed": "N#C[C](COC(F)(F)F)c1cccs1 + [H]", "bond_dissociation_enthalpy_kj_per_mol": 331.2}
{"bond": "C-H", "radicals_formed": "N#CC([CH]OC(F)(F)F)c1cccs1 + [H]", "bond_dissociation_enthalpy_kj_per_mol": 418.1}
{"bond": "C-H", "radicals_formed": "N#CC(COC(F)(F)F)c1[c]ccs1 + [H]", "bond_dissociation_enthalpy_kj_per_mol": 487.8}
{"bond": "C-H", "radicals_formed": "N#CC(COC(F)(F)F)c1c[c]cs1 + [H]", "bond_dissociation_enthalpy_kj_per_mol": 485.7}
{"bond": "C-H", "radicals_formed": "N#CC(COC(F)(F)F)c1cc[c]s1 + [H]", "bond_dissociation_enthalpy_kj_per_mol": 494.4}